Tautomeric equilibria, calculated (gas phase, 298.15 K, machine-learned potential, ±0.4 kcal/mol)

tautomer A: tautomer B; ΔH (A to B) (kcal/mol); ΔG (A to B) (kcal/mol); B at equilibrium (%)
C#CCC(N)COC(=C)O: C#CCC(N)COC(C)=O; -26.3; -27.8; >99
C#CCC(N)C=[N+]([O-])O: C#CCC(N)C[N+](=O)[O-]; -11.9; -11.6; >99
C=CCC(N)C=C(C)O: C=CCC(N)CC(C)=O; -6.4; -7.7; >99
C=CCC(N)CC(=C)O: C=CCC(N)CC(C)=O; -8.9; -10.5; >99
C=CCC(N)C=[N+]([O-])O: C=CCC(N)C[N+](=O)[O-]; -12.4; -12.2; >99